Computed isomers (isolated molecules, 298.15 K)

C9H19N (±1.9 kJ/mol)

isomer: ΔH relative to the lowest isomer listed (kJ/mol)
CN(C)CCCCC1CC1: 89.9
C=CCCCCCN(C)C: 66.1
CN(C)[C@H]1C[C@@H]1C(C)(C)C: 59.8
CNC1CCCCCCC1: 0.0

C11H14N2 (±2 kJ/mol)

C#Cc1cccc(NCN(C)C)c1: 285.9
C#Cc1ccc(N(C)C)cc1NC: 273.3
C#Cc1ccc(N(C)C)cc1CN: 272.0
C=CCN/C=C\c1ccc(N)cc1: 179.8
CN(C)[C@H](C#N)Cc1ccccc1: 138.9
C=C[C@H]1Cc2cnc(NC)cc2C1: 118.9
N[C@H]1C=CCC[C@@H]1c1ccncc1: 116.2
Cc1cc2cccc(N(C)C)c2[nH]1: 82.0
Cc1ccc(C[C@H](C#N)CN)cc1: 79.1
CCc1cccc2cc(CN)[nH]c12: 40.1
CC(C)c1cc2cccc(N)c2[nH]1: 26.7
Cc1ccc2nc(C(C)C)[nH]c2c1: 0.0

C6H6ClN (±1.5 kJ/mol)

C#C[C@H](Cl)CCC#N: 208.4
N#CCC#CCCCl: 207.9
C=Cc1[nH]ccc1Cl: 83.7
ClCc1ccncc1: 31.4
Cc1cncc(Cl)c1: 22.5
Cc1ccncc1Cl: 16.4
Cc1ncccc1Cl: 12.9
Nc1ccc(Cl)cc1: 0.0

C16H26N2OS (±1.3 kJ/mol)

CN(C)[C@H](Nc1cccc(O)c1)[C@H]1CCCCCCS1: 4.1
CN(C)[C@H](Nc1cccc(O)c1)[C@@H]1CCCCCCS1: 0.0

C7H15Cl (±1.5 kJ/mol)

CC(C)(C)CCCCl: 9.1
CC(C)CC[C@H](C)Cl: 4.1
CC[C@H](Cl)CC(C)C: 2.4
CC[C@H](Cl)C(C)(C)C: 0.0

C8H15NOS (±0.9 kJ/mol)

COC[C@]12CNCC[C@@H]1SC2: 42.0
COC[C@]12CNCC[C@H]1SC2: 0.0

C11H20S (±0.9 kJ/mol)

C[C@H]1CCCC[C@@H]2SCCC[C@H]12: 4.1
C[C@H]1CCCC[C@H]2SCCC[C@H]12: 2.1
C[C@H]1CCCC[C@H]2SCCC[C@@H]12: 0.8
C[C@H]1CCCC[C@@H]2SCCC[C@@H]12: 0.0

C9H13F7N2 (±1.2 kJ/mol)

N[C@H](F)[C@H]1C[C@@](N)(C(F)(F)F)C[C@H](C(F)F)[C@H]1F: 4.3
N[C@H](F)[C@@H]1C[C@](N)(C(F)(F)F)C[C@H](C(F)F)[C@@H]1F: 4.2
N[C@H](F)[C@H]1C[C@](N)(C(F)(F)F)C[C@H](C(F)F)[C@@H]1F: 3.3
N[C@H](F)[C@@H]1C[C@](N)(C(F)(F)F)C[C@H](C(F)F)[C@H]1F: 0.0